Computed bond lengths and angles (gas phase, atoms numbered as in the SMILES, hydrogens last)

**c1cc(COc2ccncc2OCc2nnno2)ccn1**

bond: length (Å)
C1:C2: 1.390
C2:C3: 1.390
C3-C4: 1.505
C4-O5: 1.422
O5-C6: 1.353
C6:C7: 1.389
C7:C8: 1.392
C8:N9: 1.331
N9:C10: 1.336
C10:C11: 1.385
C11-O12: 1.373
O12-C13: 1.414
C13-C14: 1.494
C14:N15: 1.297
N15:N16: 1.379
N16:N17: 1.246
N17:O18: 1.429
C3:C19: 1.389
C19:C20: 1.390
C20:N21: 1.335
N21:C1: 1.334
C11:C6: 1.399
O18:C14: 1.318
C1-H22: 1.082
C2-H23: 1.082
C4-H24: 1.092
C4-H25: 1.089
C7-H26: 1.079
C8-H27: 1.082
C10-H28: 1.082
C13-H29: 1.090
C13-H30: 1.089
C19-H31: 1.081
C20-H32: 1.082

angle: value (degrees)
C2-C1-N21: 123.7
C1-C2-C3: 118.9
C2-C3-C4: 120.6
C2-C3-C19: 118.0
C4-C3-C19: 121.4
C3-C4-O5: 112.6
C4-O5-C6: 118.3
O5-C6-C7: 125.9
O5-C6-C11: 116.2
C7-C6-C11: 117.9
C6-C7-C8: 118.4
C7-C8-N9: 124.3
C8-N9-C10: 116.7
N9-C10-C11: 123.9

**CC(=O)C(F)(F)c1cccnc1**

bond: length (Å)
C1-C2: 1.499
C2=O3: 1.204
C2-C4: 1.545
C4-F5: 1.351
C4-F6: 1.361
C4-C7: 1.500
C7:C8: 1.392
C8:C9: 1.385
C9:C10: 1.392
C10:N11: 1.334
N11:C12: 1.335
C12:C7: 1.391
C1-H13: 1.085
C1-H14: 1.089
C1-H15: 1.090
C8-H16: 1.081
C9-H17: 1.080
C10-H18: 1.082
C12-H19: 1.081

angle: value (degrees)
C1-C2-O3: 124.8
C1-C2-C4: 116.4
O3-C2-C4: 118.7
C2-C4-F5: 108.6
C2-C4-F6: 108.9
C2-C4-C7: 111.2
F5-C4-F6: 107.3
F5-C4-C7: 110.2
F6-C4-C7: 110.5
C4-C7-C8: 119.5
C4-C7-C12: 121.4
C8-C7-C12: 119.0
C7-C8-C9: 118.1
C8-C9-C10: 118.7

**COCN(CO)N(/C=N\O)c1ccccc1S(C)(=O)=O**

bond: length (Å)
C1-O2: 1.411
O2-C3: 1.422
C3-N4: 1.423
N4-C5: 1.457
C5-O6: 1.394
N4-N7: 1.409
N7-C8: 1.393
C8=N9: 1.280
N9-O10: 1.414
N7-C11: 1.424
C11:C12: 1.390
C12:C13: 1.389
C13:C14: 1.389
C14:C15: 1.390
C15:C16: 1.391
C16-S17: 1.778
S17-C18: 1.762
S17=O19: 1.433
S17=O20: 1.435
C16:C11: 1.400
C1-H21: 1.094
C1-H22: 1.085
C1-H23: 1.094
C3-H24: 1.094
C3-H25: 1.095
C5-H26: 1.092
C5-H27: 1.090
O6-H28: 0.965
C8-H29: 1.079
O10-H30: 0.960
C12-H31: 1.082
C13-H32: 1.081
C14-H33: 1.080
C15-H34: 1.080
C18-H35: 1.088
C18-H36: 1.086
C18-H37: 1.085

angle: value (degrees)
C1-O2-C3: 110.9
O2-C3-N4: 112.0
C3-N4-C5: 116.2
C3-N4-N7: 116.5
C5-N4-N7: 114.4
N4-C5-O6: 110.4
N4-N7-C8: 117.1
N4-N7-C11: 112.1
C8-N7-C11: 121.0
N7-C8-N9: 128.3
C8-N9-O10: 111.6
N7-C11-C12: 119.4
N7-C11-C16: 121.5
C12-C11-C16: 119.1

**COc1ccc(CC(=O)O/N=C/S(C)(=O)=O)cc1**

bond: length (Å)
C1-O2: 1.415
O2-C3: 1.358
C3:C4: 1.397
C4:C5: 1.382
C5:C6: 1.398
C6-C7: 1.511
C7-C8: 1.506
C8=O9: 1.191
C8-O10: 1.384
O10-N11: 1.401
N11=C12: 1.267
C12-S13: 1.771
S13-C14: 1.758
S13=O15: 1.431
S13=O16: 1.430
C6:C17: 1.387
C17:C18: 1.395
C18:C3: 1.391
C1-H19: 1.091
C1-H20: 1.084
C1-H21: 1.091
C4-H22: 1.080
C5-H23: 1.082
C7-H24: 1.088
C7-H25: 1.088
C12-H26: 1.086
C14-H27: 1.085
C14-H28: 1.085
C14-H29: 1.088
C17-H30: 1.082
C18-H31: 1.079

angle: value (degrees)
C1-O2-C3: 116.9
O2-C3-C4: 115.7
O2-C3-C18: 124.5
C4-C3-C18: 119.8
C3-C4-C5: 120.1
C4-C5-C6: 120.8
C5-C6-C7: 120.2
C5-C6-C17: 118.6
C7-C6-C17: 121.2
C6-C7-C8: 109.6
C7-C8-O9: 127.1
C7-C8-O10: 108.6
O9-C8-O10: 124.3
C8-O10-N11: 112.0

**COc1ccc(CC(=O)O/N=C\S(C)(=O)=O)cc1**

bond: length (Å)
C1-O2: 1.416
O2-C3: 1.358
C3:C4: 1.397
C4:C5: 1.384
C5:C6: 1.398
C6-C7: 1.506
C7-C8: 1.512
C8=O9: 1.189
C8-O10: 1.384
O10-N11: 1.397
N11=C12: 1.273
C12-S13: 1.796
S13-C14: 1.761
S13=O15: 1.432
S13=O16: 1.429
C6:C17: 1.388
C17:C18: 1.394
C18:C3: 1.391
C1-H19: 1.091
C1-H20: 1.091
C1-H21: 1.084
C4-H22: 1.081
C5-H23: 1.083
C7-H24: 1.088
C7-H25: 1.092
C12-H26: 1.082
C14-H27: 1.089
C14-H28: 1.085
C14-H29: 1.087
C17-H30: 1.082
C18-H31: 1.079

angle: value (degrees)
C1-O2-C3: 116.9
O2-C3-C4: 115.8
O2-C3-C18: 124.5
C4-C3-C18: 119.7
C3-C4-C5: 120.0
C4-C5-C6: 121.0
C5-C6-C7: 120.5
C5-C6-C17: 118.3
C7-C6-C17: 121.2
C6-C7-C8: 114.2
C7-C8-O9: 127.1
C7-C8-O10: 108.5
O9-C8-O10: 124.4
C8-O10-N11: 112.9

**COC(=O)N(C(C)=O)c1c[nH]nn1**

bond: length (Å)
C1-O2: 1.433
O2-C3: 1.335
C3=O4: 1.203
C3-N5: 1.397
N5-C6: 1.420
C6-C7: 1.499
C6=O8: 1.207
N5-C9: 1.412
C9:C10: 1.367
C10:N11: 1.347
N11:N12: 1.342
N12:N13: 1.300
N13:C9: 1.355
C1-H14: 1.083
C1-H15: 1.086
C1-H16: 1.086
C7-H17: 1.085
C7-H18: 1.086
C7-H19: 1.086
C10-H20: 1.073
N11-H21: 1.004

angle: value (degrees)
C1-O2-C3: 113.9
O2-C3-O4: 124.5
O2-C3-N5: 109.9
O4-C3-N5: 125.6
C3-N5-C6: 124.6
C3-N5-C9: 119.0
C6-N5-C9: 116.3
N5-C6-C7: 119.1
N5-C6-O8: 118.3
C7-C6-O8: 122.6
N5-C9-C10: 129.2
N5-C9-N13: 121.3
C10-C9-N13: 109.5
C9-C10-N11: 103.1